Calculated enthalpies of homolysis (isolated molecules, 298.15 K, ±0.5 kcal/mol)

**NC(=O)COC(=O)NCC1CC1**

bond	radicals formed	enthalpy of homolysis (kcal/mol)
C-N	[NH2] + O=[C]COC(=O)NCC1CC1	100.2
C-C	N[C]=O + [CH2]OC(=O)NCC1CC1	86.2
C-O	[CH2]C(N)=O + [O]C(=O)NCC1CC1	85.3
C-O	NC(=O)C[O] + O=[C]NCC1CC1	97.9
C-N	NC(=O)CO[C]=O + [NH]CC1CC1	103.2
C-N	[NH]C(=O)OCC(N)=O + [CH2]C1CC1	94.8
C-C	[CH2]NC(=O)OCC(N)=O + [CH]1CC1	93.5
N-H	[NH]C(=O)COC(=O)NCC1CC1 + [H]	113.2
C-H	NC(=O)[CH]OC(=O)NCC1CC1 + [H]	92.9
N-H	NC(=O)COC(=O)[N]CC1CC1 + [H]	108.0
C-H	NC(=O)COC(=O)N[CH]C1CC1 + [H]	93.3
C-H	NC(=O)COC(=O)NC[C]1CC1 + [H]	106.9
C-H	NC(=O)COC(=O)NCC1[CH]C1 + [H]	109.5

**NC(=O)COC(=O)NCC=O**

bond	radicals formed	enthalpy of homolysis (kcal/mol)
C-N	[NH2] + O=[C]COC(=O)NCC=O	100.5
C-C	N[C]=O + [CH2]OC(=O)NCC=O	86.4
C-O	[CH2]C(N)=O + [O]C(=O)NCC=O	86.1
C-O	NC(=O)C[O] + O=[C]NCC=O	98.4
C-N	NC(=O)CO[C]=O + [NH]CC=O	103.5
C-N	[NH]C(=O)OCC(N)=O + [CH2]C=O	90.4
C-C	[CH2]NC(=O)OCC(N)=O + [CH]=O	78.2
N-H	[NH]C(=O)COC(=O)NCC=O + [H]	114.8
C-H	NC(=O)[CH]OC(=O)NCC=O + [H]	93.1
N-H	NC(=O)COC(=O)[N]CC=O + [H]	108.4
C-H	NC(=O)COC(=O)N[CH]C=O + [H]	81.1
C-H	NC(=O)COC(=O)NC[C]=O + [H]	91.1

**NC(=O)COC(=O)NCS**

bond	radicals formed	enthalpy of homolysis (kcal/mol)
C-N	[NH2] + O=[C]COC(=O)NCS	99.8
C-C	N[C]=O + [CH2]OC(=O)NCS	85.7
C-O	[CH2]C(N)=O + [O]C(=O)NCS	85.9
C-O	NC(=O)C[O] + O=[C]NCS	98.4
C-N	NC(=O)CO[C]=O + [NH]CS	102.1
C-N	[NH]C(=O)OCC(N)=O + [CH2]S	90.8
C-S	[CH2]NC(=O)OCC(N)=O + [SH]	69.1
N-H	[NH]C(=O)COC(=O)NCS + [H]	113.2
C-H	NC(=O)[CH]OC(=O)NCS + [H]	92.8
N-H	NC(=O)COC(=O)[N]CS + [H]	108.7
C-H	NC(=O)COC(=O)N[CH]S + [H]	93.0
S-H	NC(=O)COC(=O)NC[S] + [H]	88.1

**NC(=O)COC(=O)NC[N+](=O)[O-]**

bond	radicals formed	enthalpy of homolysis (kcal/mol)
C-N	[NH2] + O=[C]COC(=O)NC[N+](=O)[O-]	101.1
C-C	N[C]=O + [CH2]OC(=O)NC[N+](=O)[O-]	87.1
C-O	[CH2]C(N)=O + [O]C(=O)NC[N+](=O)[O-]	88.4
C-O	NC(=O)C[O] + O=[C]NC[N+](=O)[O-]	101.0
C-N	NC(=O)CO[C]=O + [NH]C[N+](=O)[O-]	102.7
C-N	[NH]C(=O)OCC(N)=O + [CH2][N+](=O)[O-]	98.3
N-H	[NH]C(=O)COC(=O)NC[N+](=O)[O-] + [H]	114.4
C-H	NC(=O)[CH]OC(=O)NC[N+](=O)[O-] + [H]	96.0
N-H	NC(=O)COC(=O)[N]C[N+](=O)[O-] + [H]	111.9
C-H	NC(=O)COC(=O)N[CH][N+](=O)[O-] + [H]	90.8
C-N	[CH2]NC(=O)OCC(N)=O + O=[N+][O-]	56.5

**NCCNC(=O)OCBr**

bond	radicals formed	enthalpy of homolysis (kcal/mol)
C-N	[NH2] + [CH2]CNC(=O)OCBr	88.0
C-C	[CH2]N + [CH2]NC(=O)OCBr	76.4
C-N	[CH2]CN + [NH]C(=O)OCBr	98.0
C-N	[NH]CCN + O=[C]OCBr	102.0
C-O	NCCN[C]=O + [O]CBr	94.1
C-O	NCCNC([O])=O + [CH2]Br	84.7
C-Br	[CH2]OC(=O)NCCN + [Br]	66.3
N-H	[NH]CCNC(=O)OCBr + [H]	101.6
C-H	N[CH]CNC(=O)OCBr + [H]	91.7
C-H	NC[CH]NC(=O)OCBr + [H]	92.2
N-H	NCC[N]C(=O)OCBr + [H]	109.8
C-H	NCCNC(=O)O[CH]Br + [H]	96.9

**NCCNC(=O)OCC(F)(F)F**

bond	radicals formed	enthalpy of homolysis (kcal/mol)
C-N	[NH2] + [CH2]CNC(=O)OCC(F)(F)F	88.2
C-C	[CH2]N + [CH2]NC(=O)OCC(F)(F)F	78.9
C-N	[CH2]CN + [NH]C(=O)OCC(F)(F)F	100.0
C-N	[NH]CCN + O=[C]OCC(F)(F)F	104.6
C-O	NCCN[C]=O + [O]CC(F)(F)F	99.6
C-O	NCCNC([O])=O + [CH2]C(F)(F)F	87.9
C-C	[CH2]OC(=O)NCCN + F[C](F)F	96.7
C-F	NCCNC(=O)OC[C](F)F + [F]	127.2
N-H	[NH]CCNC(=O)OCC(F)(F)F + [H]	100.1
C-H	N[CH]CNC(=O)OCC(F)(F)F + [H]	92.0
C-H	NC[CH]NC(=O)OCC(F)(F)F + [H]	93.2
N-H	NCC[N]C(=O)OCC(F)(F)F + [H]	109.4
C-H	NCCNC(=O)O[CH]C(F)(F)F + [H]	100.8